Conformers, computed (gas phase, atoms numbered as in the SMILES, hydrogens last, machine-learned potential, ±0.4 kJ/mol)

C=C/C=C(\Cl)C(=O)C(C)=O:

conformer: shape | ΔE (kJ/mol)
- 1: C1-C2-C3-C4 180°; C3-C4-C6-O7 -175°; C4-C6-C8-C9 -145° | 0.0
- 2: C1-C2-C3-C4 -180°; C3-C4-C6-O7 -17°; C4-C6-C8-C9 132° | 6.5
- 3: C1-C2-C3-C4 9°; C3-C4-C6-O7 174°; C4-C6-C8-C9 146° | 17.4
- 4: C1-C2-C3-C4 17°; C3-C4-C6-O7 20°; C4-C6-C8-C9 -132° | 22.4

C=C/C=C(/Cl)C(=O)C(F)F:

- 1: C1-C2-C3-C4 -180°; C3-C4-C6-O7 23°; C4-C6-C8-F9 60° | 0.0
- 2: C1-C2-C3-C4 -44°; C3-C4-C6-O7 49°; C4-C6-C8-F9 -85° | 22.0
- 3: C1-C2-C3-C4 47°; C3-C4-C6-O7 53°; C4-C6-C8-F9 47° | 22.5
- 4: C1-C2-C3-C4 47°; C3-C4-C6-O7 -135°; C4-C6-C8-F9 20° | 23.0
- 5: C1-C2-C3-C4 48°; C3-C4-C6-O7 56°; C4-C6-C8-F9 -86° | 24.9

C=C/C=C(/Cl)C(=O)C1CC1:

- 1: C1-C2-C3-C4 -179°; C3-C4-C6-O7 25°; C4-C6-C8-C9 -143° | 0.0
- 2: C1-C2-C3-C4 177°; C3-C4-C6-O7 138°; C4-C6-C8-C9 -155° | 9.2
- 3: C1-C2-C3-C4 -40°; C3-C4-C6-O7 132°; C4-C6-C8-C9 153° | 20.5
- 4: C1-C2-C3-C4 46°; C3-C4-C6-O7 54°; C4-C6-C8-C9 -151° | 23.3